# Computed electron affinities of radicals (gas phase, 298.15 K, machine-learned potential, ±0.7 kcal/mol)

radical: anion; electron affinity (kcal/mol)
[NH]C(=O)c1cccc2cccc(F)c12: [NH-]C(=O)c1cccc2cccc(F)c12; 69.9
[NH]C(=O)c1ccccc1C(=O)Nc1cccnc1: [NH-]C(=O)c1ccccc1C(=O)Nc1cccnc1; 92.4
NC(=O)c1ccccc1C(=O)[N]c1cccnc1: NC(=O)c1ccccc1C(=O)[N-]c1cccnc1; 80.8